## Calculated reaction energies (isolated molecules, 298.15 K, ±0.4 to 0.8 kcal/mol)

reaction,type,reaction enthalpy (kcal/mol)
N=C(N)CN + [H][H] (hydrogen) ⇌ NCC(N)N,hydrogenation of the C=N bond,-12.4
N=C(N)CN + C (methane) ⇌ CCN (ethylamine) + N=CN,exchange of groups with methane,7.7
N=C(N)CN + ClCl (chlorine) ⇌ N=C(N)C(N)Cl + Cl (hydrogen chloride),chlorination of a saturated carbon,-33.4
N=C(N)CN + C (methane) ⇌ CC(=N)N + CN (methylamine),exchange of groups with methane,4.7
N=C(N)COC(F)(F)F + ClCl (chlorine) ⇌ N=C(N)C(Cl)OC(F)(F)F + Cl (hydrogen chloride),chlorination of a saturated carbon,-27.0
N=C(N)COC(F)(F)F + C (methane) ⇌ CC(=N)N + COC(F)(F)F,exchange of groups with methane,2.1
N=C(N)COC(F)(F)F + C (methane) ⇌ CCOC(F)(F)F + N=CN,exchange of groups with methane,3.7
N=C(N)COC(F)(F)F + [H][H] (hydrogen) ⇌ NC(N)COC(F)(F)F,hydrogenation of the C=N bond,-14.8
N=C(N)COc1ccccc1 + O[N+](=O)[O-] (nitric acid) ⇌ N=C(N)COc1cccc([N+](=O)[O-])c1 + O (water),nitration of the aromatic ring with nitric acid,-30.0
N=C(N)COc1ccccc1 + ClCl (chlorine) ⇌ N=C(N)COc1ccc(Cl)cc1 + Cl (hydrogen chloride),chlorination of the aromatic ring,-29.0
N=C(N)COc1ccccc1 + ClCl (chlorine) ⇌ N=C(N)COc1cccc(Cl)c1 + Cl (hydrogen chloride),chlorination of the aromatic ring,-29.3
N=C(N)COc1ccccc1 + C (methane) ⇌ CCOc1ccccc1 + N=CN,exchange of groups with methane,6.0
N=C(N)Cc1ccco1 + C (methane) ⇌ CC(=N)N + Cc1ccco1 (2-methylfuran),exchange of groups with methane,1.7
N=C(N)Cc1ccco1 + ClCl (chlorine) ⇌ N=C(N)Cc1occc1Cl + Cl (hydrogen chloride),chlorination of the aromatic ring,-26.5
N=C(N)Cc1ccco1 + O[N+](=O)[O-] (nitric acid) ⇌ N=C(N)Cc1cc([N+](=O)[O-])co1 + O (water),nitration of the aromatic ring with nitric acid,-26.5
N=C(N)Cc1ccco1 + ClCl (chlorine) ⇌ N=C(N)C(Cl)c1ccco1 + Cl (hydrogen chloride),chlorination of a saturated carbon,-25.9
CC(C)CC(=N)O + ClCl (chlorine) ⇌ CC(CCl)CC(=N)O + Cl (hydrogen chloride),chlorination of a saturated carbon,-30.1
CC(C)CC(=N)O + C (methane) ⇌ CC(=N)O + CC(C)C (isobutane),exchange of groups with methane,1.5
CC(C)CC(=N)O + [H][H] (hydrogen) ⇌ CC(C)CC(N)O,hydrogenation of the C=N bond,-12.3
CC(C)CC(=N)O + C (methane) ⇌ CCC (propane) + CCC(=N)O,exchange of groups with methane,4.0
CCCC(=N)O + ClCl (chlorine) ⇌ N=C(O)CCCCl + Cl (hydrogen chloride),chlorination of a saturated carbon,-29.5
CCCC(=N)O + ClCl (chlorine) ⇌ CCC(Cl)C(=N)O + Cl (hydrogen chloride),chlorination of a saturated carbon,-29.4
CCCC(=N)O + [H][H] (hydrogen) ⇌ CCCC(N)O,hydrogenation of the C=N bond,-12.3
CCCC(=N)O + C (methane) ⇌ CC(=N)O + CCC (propane),exchange of groups with methane,2.0